## Proton affinities, computed (isolated molecules, 298.15 K, ±2 kJ/mol)

### NNc1ccc2c(n1)CCCC2

ion formed: atom | proton affinity (kJ/mol)
- NNc1ccc2c([nH+]1)CCCC2: N | 1003
- [NH3+]Nc1ccc2c(n1)CCCC2: N | 929
- N[NH2+]c1ccc2c(n1)CCCC2: N | 904

### CN(C)C1CCCC(C=O)C1

- C[NH+](C)C1CCCC(C=O)C1: N | 990

### CC(=O)C1CC(Cl)C1

- CC(=[OH+])C1CC(Cl)C1: O | 816